Enthalpies of isomers (calculated, isolated molecules, 298.15 K):

**C6H6F6 (±0.02 eV)**

isomer	relative enthalpy (eV)
FC(F)(F)C/C=C/CC(F)(F)F	0.000
FC(F)(F)[C@H]1CC[C@@H]1C(F)(F)F	0.174

**C13H17P (±0.03 eV)**

isomer	relative enthalpy (eV)
C=C(/C=C/P(C)C)c1ccc(C)cc1	0.000
CP(C)/C=C/C=C/Cc1ccccc1	0.118
CP(C)/C=C\[C@H]1C[C@@H]1c1ccccc1	0.505
Cc1ccc(CC=C=CP(C)C)cc1	0.562

**C12H12ClN3S2Si (±0.013 eV)**

isomer	relative enthalpy (eV)
C[Si](C)(C)C#Cc1cnsc1/N=C(\Cl)c1ccsn1	0.000
C[Si](C)(C)C#Cc1cnsc1/N=C(/Cl)c1ccsn1	0.123

**C11H17N (±0.02 eV)**

isomer	relative enthalpy (eV)
NC[C@@H]1C=C[C@H](C2CCC2)C=C1	0.000
CN(C)[C@@H]1C=C[C@@H](C2CC2)C=C1	0.622
C#CC[C@H]1C=CCC[C@@H]1N(C)C	0.913